Conformers, calculated (isolated molecules, atoms numbered as in the SMILES, hydrogens last, machine-learned potential, ±0.4 kJ/mol)

C1CN[C@H]2CC[C@@H]2C1

conformer: shape, energy above the lowest (kJ/mol)
1: C5 on C4 equatorial; C6 on C7 equatorial, 0.00
2: differs in other angles, 16.08

CC(C)[C@H]1CCC=C[C@H]1C(F)(F)F

1: C1-C2-C4-C5 174°; C8-C9-C10-F11 -167°, 0.00
2: C1-C2-C4-C5 -39°; C8-C9-C10-F11 -50°, 3.38
3: C1-C2-C4-C5 61°; C8-C9-C10-F11 56°, 8.17
4: C1-C2-C4-C5 178°; C8-C9-C10-F11 -163°, 8.67
5: C1-C2-C4-C5 35°; C8-C9-C10-F11 178°, 11.19

CC(C)/C=C/[C@H]1C[C@H]1C(F)F

1: C1-C2-C4-C5 117°; C4-C5-C6-C7 25°; C7-C8-C9-F10 157°, 0.00
2: C1-C2-C4-C5 -3°; C4-C5-C6-C7 26°; C7-C8-C9-F10 -87°, 1.15
3: C1-C2-C4-C5 118°; C4-C5-C6-C7 151°; C7-C8-C9-F10 21°, 2.72
4: C1-C2-C4-C5 -123°; C4-C5-C6-C7 150°; C7-C8-C9-F10 20°, 3.60
5: C1-C2-C4-C5 119°; C4-C5-C6-C7 -119°; C7-C8-C9-F10 161°, 5.02

CC(C)/C=C/[C@H]1C[C@@H]1C(F)F

1: C1-C2-C4-C5 -119°; C4-C5-C6-C7 23°; C7-C8-C9-F10 -156°, 0.00
2: C1-C2-C4-C5 -119°; C4-C5-C6-C7 -93°; C7-C8-C9-F10 -35°, 0.75
3: C1-C2-C4-C5 124°; C4-C5-C6-C7 27°; C7-C8-C9-F10 84°, 1.78
4: C1-C2-C4-C5 -119°; C4-C5-C6-C7 -35°; C7-C8-C9-F10 -35°, 3.49
5: C1-C2-C4-C5 -2°; C4-C5-C6-C7 -39°; C7-C8-C9-F10 86°, 5.60

CC(C)/C=C\[C@H]1C[C@H]1C(F)F

1: C1-C2-C4-C5 130°; C4-C5-C6-C7 -159°; C7-C8-C9-F10 156°, 0.00
2: C1-C2-C4-C5 119°; C4-C5-C6-C7 53°; C7-C8-C9-F10 155°, 2.13
3: C1-C2-C4-C5 120°; C4-C5-C6-C7 155°; C7-C8-C9-F10 -100°, 3.05
4: C1-C2-C4-C5 112°; C4-C5-C6-C7 158°; C7-C8-C9-F10 -101°, 3.21
5: C1-C2-C4-C5 124°; C4-C5-C6-C7 78°; C7-C8-C9-F10 -94°, 10.95

CC(C)/C=C\[C@H]1C[C@@H]1C(F)F

1: C1-C2-C4-C5 106°; C4-C5-C6-C7 150°; C7-C8-C9-F10 88°, 0.00
2: C1-C2-C4-C5 119°; C4-C5-C6-C7 -150°; C7-C8-C9-F10 88°, 4.04
3: C1-C2-C4-C5 -122°; C4-C5-C6-C7 -151°; C7-C8-C9-F10 -33°, 5.64
4: C1-C2-C4-C5 121°; C4-C5-C6-C7 76°; C7-C8-C9-F10 -34°, 6.20
5: C1-C2-C4-C5 -118°; C4-C5-C6-C7 -36°; C7-C8-C9-F10 84°, 12.54